**Bond dissociation enthalpies of C=CCCC(=O)C=CS, computed (isolated molecules, 298.15 K, ±0.5 kcal/mol)**

| bond | radicals formed | bond dissociation enthalpy (kcal/mol) |
| --- | --- | --- |
| C-C | [CH2]C=C + [CH2]C(=O)C=CS | 69.0 |
| S-H | C=CCCC(=O)C=C[S] + [H] | 81.2 |
| C-C | [CH2]CC=C + O=[C]C=CS | 85.8 |
| C-H | C=C[CH]CC(=O)C=CS + [H] | 87.4 |
| C-S | [CH]=CC(=O)CCC=C + [SH] | 90.1 |
| C-H | C=CC[CH]C(=O)C=CS + [H] | 91.2 |
| C-C | C=CCC[C]=O + [CH]=CS | 99.5 |
| C-C | [CH]=C + [CH2]CC(=O)C=CS | 100.2 |
| C-H | C=CCCC(=O)C=[C]S + [H] | 106.3 |
| C-H | C=[C]CCC(=O)C=CS + [H] | 107.8 |
| C-H | C=CCCC(=O)[C]=CS + [H] | 110.6 |
| C-H | [CH]=CCCC(=O)C=CS + [H] | 111.3 |